Computed geometry (gas phase, Å, at the energy minimum):

39
C13H20N4O2
C 0.168 1.652 4.020
C 1.013 0.223 -0.718
C 0.907 2.717 -0.696
H 1.807 0.513 -1.414
N 1.244 3.322 0.469
H 1.871 4.105 0.414
O 1.249 3.141 -1.787
H 1.090 2.857 1.354
H 1.659 -2.640 -1.545
H -2.528 -2.762 -0.913
N -0.184 -0.357 3.631
H 0.173 2.613 4.503
H -1.591 2.370 -1.563
H -0.381 1.425 0.433
C 0.516 0.152 2.606
H -2.760 0.500 -0.700
H 0.272 -0.828 -2.423
C -1.698 -2.347 -1.483
C -1.221 -1.001 -0.928
H 2.474 -0.878 0.429
H -2.476 0.022 -2.359
H -0.279 -3.676 -2.472
O 0.836 -0.626 1.587
C 1.735 -0.094 0.579
C -1.976 0.240 -1.413
C 0.251 -0.962 -1.335
C -1.032 1.435 -1.609
N -0.420 0.612 4.561
C 0.729 -2.382 -1.037
C -0.453 -3.269 -1.476
C 0.077 1.450 -0.560
H -0.510 -1.296 3.760
H 2.227 0.788 0.983
H -0.567 1.408 -2.594
H -0.577 -4.118 -0.806
H -2.053 -2.204 -2.505
N 0.764 1.430 2.806
H -1.250 -1.041 0.165
H 0.893 -2.498 0.035

Structure: NC(=O)[C@H]1CC[C@H]2CCC[C@@H]2[C@@H]1COc1ncn[nH]1